# Geometry and vibrations of O=C(O)[C@@H]1N[C@@H]1Cc1ccccc1, C10H11NO2 (calculated, gas phase, Å, at the energy minimum)

24
C10H11NO2
H 2.0573 2.9722 -0.7147
O 1.0985 2.9110 -0.6194
N -1.0049 2.0113 2.2450
C -0.5795 2.2234 0.8539
H 2.0810 -1.4060 -2.4682
H -2.1087 0.6836 1.0010
H -2.0167 -1.9578 0.2323
H -1.2208 2.8502 0.2534
C -1.0930 0.8972 1.3123
C 0.8690 2.3761 0.5917
H -0.1573 1.9031 2.7987
C -1.0188 -2.4534 -1.6000
H 1.8919 -0.2973 -0.2685
C -1.1212 -1.8283 -0.3629
C 0.1332 -2.3006 -2.3646
O 1.7546 2.0703 1.3532
C 1.0726 -0.8966 -0.6452
H 0.7656 -0.0350 1.8189
C -0.2149 -0.3236 1.4444
C -0.0788 -1.0410 0.1273
C 1.1796 -1.5227 -1.8830
H -1.8340 -3.0626 -1.9644
H -0.6710 -0.9848 2.1840
H 0.2161 -2.7888 -3.3251

Harmonic vibrations (cm^-1): 23, 50, 71, 99, 162, 226, 259, 345, 356, 412, 415, 453, 504, 594, 606, 629, 661, 713, 751, 770, 817, 831, 839, 862, 920, 941, 959, 990, 1006, 1017, 1020, 1051, 1062, 1102, 1142, 1167, 1172, 1184, 1200, 1216, 1234, 1266, 1300, 1329, 1334, 1349, 1365, 1441, 1467, 1489, 1497, 1534, 1633, 1654, 1797, 3048, 3114, 3146, 3166, 3171, 3186, 3195, 3200, 3207, 3466, 3774
Zero-point energy: 122.9 kcal/mol
Entropy at 298.15 K (vibrations below 60 cm^-1 counted as 60): 441.3 J/(mol K)
Rotational constants (GHz): 1.444, 0.542, 0.451